Conformers (computed, gas phase, atoms numbered as in the SMILES, hydrogens last, machine-learned potential, ±0.004 eV)

CSCCCCC#N:

{"conformer": "1", "shape": "C1-S2-C3-C4 -62°; S2-C3-C4-C5 -61°; C3-C4-C5-C6 174°; C4-C5-C6-C7 -62°", "delta_e_ev": 0.000}
{"conformer": "2", "shape": "C1-S2-C3-C4 -176°; S2-C3-C4-C5 -55°; C3-C4-C5-C6 -53°; C4-C5-C6-C7 -56°", "delta_e_ev": 0.002}
{"conformer": "3", "shape": "C1-S2-C3-C4 -71°; S2-C3-C4-C5 -63°; C3-C4-C5-C6 -179°; C4-C5-C6-C7 62°", "delta_e_ev": 0.013}
{"conformer": "4", "shape": "C1-S2-C3-C4 70°; S2-C3-C4-C5 176°; C3-C4-C5-C6 179°; C4-C5-C6-C7 -62°", "delta_e_ev": 0.024}
{"conformer": "5", "shape": "C1-S2-C3-C4 70°; S2-C3-C4-C5 63°; C3-C4-C5-C6 177°; C4-C5-C6-C7 -179°", "delta_e_ev": 0.042}

19
CSCCCCC#N conformer 1, 0.000 eV
C 1.7094 -0.9641 -1.7958
S 0.0483 -0.5445 -2.3511
C -0.1875 1.0216 -1.4794
C -0.1595 0.9230 0.0407
C -1.2454 0.0236 0.6095
C -1.1056 -0.1736 2.1207
C 0.1557 -0.8392 2.4516
N 1.1641 -1.3629 2.6653
H 2.4041 -0.1576 -2.0234
H 1.7373 -1.1915 -0.7325
H 2.0063 -1.8514 -2.3493
H -1.1567 1.3870 -1.8226
H 0.5691 1.7269 -1.8250
H -0.2658 1.9306 0.4529
H 0.8197 0.5622 0.3621
H -2.2283 0.4538 0.4085
H -1.2122 -0.9472 0.1153
H -1.9220 -0.7804 2.5099
H -1.1310 0.7837 2.6425

19
CSCCCCC#N conformer 2, 0.002 eV
C 3.1108 -0.0868 0.5072
S 1.4879 -0.6958 0.9896
C 0.5076 0.7421 0.4957
C -0.9580 0.5585 0.8687
C -1.5961 -0.7099 0.3091
C -1.4298 -0.8628 -1.2051
C -1.9425 0.2990 -1.9323
N -2.3455 1.2388 -2.4722
H 3.1469 0.1127 -0.5619
H 3.3618 0.8159 1.0599
H 3.8324 -0.8633 0.7478
H 0.6198 0.8935 -0.5797
H 0.9090 1.6228 0.9969
H -1.5069 1.4299 0.5063
H -1.0539 0.5473 1.9549
H -1.1534 -1.5905 0.7748
H -2.6577 -0.7127 0.5566
H -1.9554 -1.7485 -1.5583
H -0.3769 -0.9903 -1.4577

19
CSCCCCC#N conformer 3, 0.013 eV
C 2.2277 -0.1852 2.0286
S 2.1155 1.0825 0.7548
C 0.3337 1.3879 0.7873
C -0.5278 0.2673 0.2201
C -0.2696 0.0072 -1.2556
C -1.1551 -1.1047 -1.8204
C -2.5778 -0.7686 -1.7379
N -3.6934 -0.4751 -1.6576
H 1.8265 0.1840 2.9706
H 1.7114 -1.0974 1.7388
H 3.2835 -0.4087 2.1579
H 0.0466 1.6098 1.8155
H 0.1919 2.3004 0.2065
H -1.5774 0.5371 0.3656
H -0.3630 -0.6517 0.7885
H 0.7723 -0.2764 -1.4016
H -0.4362 0.9235 -1.8252
H -0.9956 -2.0336 -1.2715
H -0.9132 -1.2984 -2.8646

19
CSCCCCC#N conformer 4, 0.024 eV
C -0.7810 2.4629 1.6997
S -1.1683 2.5998 -0.0537
C 0.0080 1.4084 -0.7254
C -0.3096 -0.0423 -0.3981
C 0.6691 -0.9963 -1.0694
C 0.3903 -2.4626 -0.7311
C 0.5350 -2.7259 0.7017
N 0.6587 -2.9018 1.8378
H 0.2713 2.6795 1.8760
H -1.0295 1.4807 2.0937
H -1.3844 3.2080 2.2122
H 1.0096 1.6722 -0.3798
H -0.0148 1.5666 -1.8047
H -1.3286 -0.2659 -0.7209
H -0.2778 -0.1938 0.6828
H 1.6914 -0.7505 -0.7763
H 0.6109 -0.8839 -2.1533
H 1.0736 -3.1205 -1.2664
H -0.6236 -2.7346 -1.0250

CSCCCCC(=O)OO:

{"conformer": "1", "shape": "C1-S2-C3-C4 178°; S2-C3-C4-C5 55°; C3-C4-C5-C6 53°; C4-C5-C6-C7 60°; C5-C6-C7-O8 56°; hydrogen bond O10-H···O8 1.83 Å", "delta_e_ev": 0.000}
{"conformer": "2", "shape": "C1-S2-C3-C4 -70°; S2-C3-C4-C5 -180°; C3-C4-C5-C6 -178°; C4-C5-C6-C7 67°; C5-C6-C7-O8 37°; hydrogen bond O10-H···O8 1.84 Å", "delta_e_ev": 0.010}
{"conformer": "3", "shape": "C1-S2-C3-C4 60°; S2-C3-C4-C5 58°; C3-C4-C5-C6 -177°; C4-C5-C6-C7 59°; C5-C6-C7-O8 -134°; hydrogen bond O10-H···O8 1.83 Å", "delta_e_ev": 0.018}
{"conformer": "4", "shape": "C1-S2-C3-C4 71°; S2-C3-C4-C5 179°; C3-C4-C5-C6 -178°; C4-C5-C6-C7 67°; C5-C6-C7-O8 41°; hydrogen bond O10-H···O8 1.84 Å", "delta_e_ev": 0.022}
{"conformer": "5", "shape": "C1-S2-C3-C4 -178°; S2-C3-C4-C5 -179°; C3-C4-C5-C6 -178°; C4-C5-C6-C7 67°; C5-C6-C7-O8 37°; hydrogen bond O10-H···O8 1.84 Å", "delta_e_ev": 0.028}

CSCCCCC(F)(F)F:

{"conformer": "1", "shape": "C1-S2-C3-C4 -72°; S2-C3-C4-C5 -179°; C3-C4-C5-C6 179°; C4-C5-C6-C7 180°; C5-C6-C7-F8 180°", "delta_e_ev": 0.000}
{"conformer": "2", "shape": "C1-S2-C3-C4 -68°; S2-C3-C4-C5 -62°; C3-C4-C5-C6 -176°; C4-C5-C6-C7 -180°; C5-C6-C7-F8 -179°", "delta_e_ev": 0.000}
{"conformer": "3", "shape": "C1-S2-C3-C4 -61°; S2-C3-C4-C5 -53°; C3-C4-C5-C6 -58°; C4-C5-C6-C7 -172°; C5-C6-C7-F8 -179°", "delta_e_ev": 0.002}
{"conformer": "4", "shape": "C1-S2-C3-C4 -179°; S2-C3-C4-C5 -66°; C3-C4-C5-C6 -177°; C4-C5-C6-C7 178°; C5-C6-C7-F8 -60°", "delta_e_ev": 0.014}
{"conformer": "5", "shape": "C1-S2-C3-C4 -71°; S2-C3-C4-C5 178°; C3-C4-C5-C6 66°; C4-C5-C6-C7 176°; C5-C6-C7-F8 -180°", "delta_e_ev": 0.026}

CSCCCCC=O:

{"conformer": "1", "shape": "C1-S2-C3-C4 57°; S2-C3-C4-C5 58°; C3-C4-C5-C6 -178°; C4-C5-C6-C7 71°; C5-C6-C7-O8 4°", "delta_e_ev": 0.000}
{"conformer": "2", "shape": "C1-S2-C3-C4 -160°; S2-C3-C4-C5 85°; C3-C4-C5-C6 -62°; C4-C5-C6-C7 79°; C5-C6-C7-O8 24°", "delta_e_ev": 0.025}
{"conformer": "3", "shape": "C1-S2-C3-C4 -176°; S2-C3-C4-C5 -56°; C3-C4-C5-C6 -52°; C4-C5-C6-C7 -64°; C5-C6-C7-O8 -5°", "delta_e_ev": 0.045}
{"conformer": "4", "shape": "C1-S2-C3-C4 -178°; S2-C3-C4-C5 -176°; C3-C4-C5-C6 -177°; C4-C5-C6-C7 74°; C5-C6-C7-O8 6°", "delta_e_ev": 0.049}
{"conformer": "5", "shape": "C1-S2-C3-C4 69°; S2-C3-C4-C5 64°; C3-C4-C5-C6 -180°; C4-C5-C6-C7 -179°; C5-C6-C7-O8 0°", "delta_e_ev": 0.052}

CSCCCCCl:

{"conformer": "1", "shape": "C1-S2-C3-C4 64°; S2-C3-C4-C5 54°; C3-C4-C5-C6 53°; C4-C5-C6-Cl7 57°", "delta_e_ev": 0.000}
{"conformer": "2", "shape": "C1-S2-C3-C4 178°; S2-C3-C4-C5 58°; C3-C4-C5-C6 52°; C4-C5-C6-Cl7 58°", "delta_e_ev": 0.007}
{"conformer": "3", "shape": "C1-S2-C3-C4 71°; S2-C3-C4-C5 64°; C3-C4-C5-C6 -178°; C4-C5-C6-Cl7 -65°", "delta_e_ev": 0.015}
{"conformer": "4", "shape": "C1-S2-C3-C4 -69°; S2-C3-C4-C5 -178°; C3-C4-C5-C6 180°; C4-C5-C6-Cl7 65°", "delta_e_ev": 0.027}
{"conformer": "5", "shape": "C1-S2-C3-C4 -179°; S2-C3-C4-C5 -67°; C3-C4-C5-C6 -179°; C4-C5-C6-Cl7 65°", "delta_e_ev": 0.031}

18
CSCCCCCl conformer 1, 0.000 eV
C -1.4782 1.2833 1.8743
S -1.6552 1.0633 0.0967
C 0.0778 1.1847 -0.4015
C 0.9936 0.0896 0.1329
C 0.5348 -1.3306 -0.1720
C 0.2633 -1.6032 -1.6363
Cl 1.6978 -1.2636 -2.6568
H -0.9413 0.4554 2.3319
H -2.4818 1.3215 2.2904
H -0.9691 2.2201 2.0937
H 0.0584 1.1701 -1.4916
H 0.4542 2.1642 -0.1044
H 1.1032 0.1961 1.2132
H 1.9840 0.2506 -0.2962
H 1.2836 -2.0350 0.1916
H -0.3977 -1.5374 0.3585
H -0.5408 -0.9830 -2.0213
H 0.0136 -2.6462 -1.8030

18
CSCCCCCl conformer 2, 0.007 eV
C -0.4633 -1.5314 2.5547
S 0.6122 -1.1710 1.1584
C 0.0464 0.5114 0.8108
C 0.8418 1.1304 -0.3305
C 0.7921 0.3430 -1.6367
C -0.6041 -0.0064 -2.1055
Cl -1.6153 1.4561 -2.3372
H -0.2852 -0.8310 3.3683
H -0.2275 -2.5366 2.8940
H -1.5092 -1.4933 2.2572
H -1.0177 0.4860 0.5699
H 0.1704 1.1098 1.7137
H 1.8839 1.2370 -0.0261
H 0.4521 2.1344 -0.5021
H 1.3025 0.9103 -2.4156
H 1.3277 -0.6028 -1.5226
H -1.1244 -0.6322 -1.3862
H -0.5827 -0.5140 -3.0647

18
CSCCCCCl conformer 3, 0.015 eV
C -2.6373 -0.3255 -0.9423
S -1.4101 -1.6320 -0.7737
C 0.0577 -0.7404 -1.3389
C 0.5730 0.3311 -0.3871
C 1.0578 -0.2376 0.9365
C 1.5370 0.8180 1.9074
Cl 2.9961 1.6661 1.3017
H -2.4716 0.4816 -0.2326
H -3.6067 -0.7745 -0.7405
H -2.6353 0.0681 -1.9572
H 0.8175 -1.5093 -1.4854
H -0.1651 -0.3130 -2.3173
H -0.2108 1.0705 -0.2024
H 1.3912 0.8624 -0.8768
H 0.2415 -0.7829 1.4162
H 1.8628 -0.9545 0.7606
H 1.8172 0.3857 2.8629
H 0.7850 1.5862 2.0689

18
CSCCCCCl conformer 4, 0.027 eV
C 2.7784 -0.7216 -0.8779
S 1.4813 -0.7554 -2.1262
C 0.2717 0.3318 -1.3447
C -0.3856 -0.2469 -0.1019
C -1.4283 0.7005 0.4749
C -2.1135 0.1618 1.7125
Cl -0.9682 -0.0105 3.0789
H 3.0913 0.3026 -0.6822
H 3.6207 -1.2750 -1.2856
H 2.4619 -1.1962 0.0474
H 0.7550 1.2845 -1.1178
H -0.4749 0.5235 -2.1170
H -0.8499 -1.2026 -0.3545
H 0.3703 -0.4506 0.6568
H -0.9735 1.6648 0.7097
H -2.2067 0.8872 -0.2713
H -2.8970 0.8281 2.0595
H -2.5331 -0.8258 1.5395

CSCCCCN(C)C:

{"conformer": "1", "shape": "C1-S2-C3-C4 70°; S2-C3-C4-C5 67°; C3-C4-C5-C6 -167°; C4-C5-C6-N7 57°; C5-C6-N7-C8 -175°", "delta_e_ev": 0.000}
{"conformer": "2", "shape": "C1-S2-C3-C4 178°; S2-C3-C4-C5 58°; C3-C4-C5-C6 52°; C4-C5-C6-N7 51°; C5-C6-N7-C8 -172°", "delta_e_ev": 0.011}
{"conformer": "3", "shape": "C1-S2-C3-C4 -70°; S2-C3-C4-C5 -176°; C3-C4-C5-C6 -58°; C4-C5-C6-N7 -50°; C5-C6-N7-C8 172°", "delta_e_ev": 0.020}
{"conformer": "4", "shape": "C1-S2-C3-C4 -69°; S2-C3-C4-C5 -62°; C3-C4-C5-C6 -80°; C4-C5-C6-N7 62°; C5-C6-N7-C8 -170°", "delta_e_ev": 0.025}
{"conformer": "5", "shape": "C1-S2-C3-C4 68°; S2-C3-C4-C5 62°; C3-C4-C5-C6 180°; C4-C5-C6-N7 -58°; C5-C6-N7-C8 171°", "delta_e_ev": 0.027}